# Conformers of C1CC[C@@H]2SCNC[C@H]2C1, computed (isolated molecules, atoms numbered as in the SMILES, hydrogens last, ±0.4 kJ/mol)

| conformer | shape | energy above the lowest (kJ/mol) |
| --- | --- | --- |
| 1 | S5 on C4 equatorial; C8 on C9 equatorial; C3 on C4 equatorial; C10 on C9 equatorial | 0.0 |
| 2 | S5 on C4 equatorial; C8 on C9 equatorial; C3 on C4 equatorial; C10 on C9 equatorial | 11.7 |
| 3 | differs in other angles | 22.0 |
| 4 | differs in other angles | 26.4 |